Calculated conformers of CC(=O)[C@](C)(Oc1noc(F)n1)[C@@H](C#N)C(F)(F)F (gas phase, atoms numbered as in the SMILES, hydrogens last, ±0.1 kcal/mol)

| conformer | shape | relative energy (kcal/mol) |
| --- | --- | --- |
| 1 | C1-C2-C4-C5 -7°; C2-C4-O6-C7 56°; C4-O6-C7-N8 1°; C2-C4-C13-C14 169°; C4-C13-C16-F17 171° | 0.00 |
| 2 | C1-C2-C4-C5 64°; C2-C4-O6-C7 -58°; C4-O6-C7-N8 -1°; C2-C4-C13-C14 148°; C4-C13-C16-F17 -73° | 0.42 |
| 3 | C1-C2-C4-C5 121°; C2-C4-O6-C7 178°; C4-O6-C7-N8 4°; C2-C4-C13-C14 -65°; C4-C13-C16-F17 -56° | 0.45 |
| 4 | C1-C2-C4-C5 -12°; C2-C4-O6-C7 54°; C4-O6-C7-N8 -179°; C2-C4-C13-C14 172°; C4-C13-C16-F17 174° | 1.40 |
| 5 | C1-C2-C4-C5 164°; C2-C4-O6-C7 60°; C4-O6-C7-N8 -8°; C2-C4-C13-C14 -179°; C4-C13-C16-F17 61° | 1.63 |